**Bond dissociation enthalpies (calculated, gas phase, 298.15 K, machine-learned potential, ±3 kJ/mol)**

**CC(=O)Nc1cccc(C(=O)C[N+](=O)[O-])c1**

| bond | radicals formed | bond dissociation enthalpy (kJ/mol) |
| --- | --- | --- |
| C-N | [CH2]C(=O)c1cccc(NC(C)=O)c1 + O=[N+][O-] | 215 |
| C-C | CC(=O)Nc1cccc([C]=O)c1 + [CH2][N+](=O)[O-] | 338 |
| C-N | C[C]=O + [NH]c1cccc(C(=O)C[N+](=O)[O-])c1 | 354 |
| C-C | [CH3] + O=[C]Nc1cccc(C(=O)C[N+](=O)[O-])c1 | 373 |
| C-H | CC(=O)Nc1cccc(C(=O)[CH][N+](=O)[O-])c1 + [H] | 410 |
| N-H | CC(=O)[N]c1cccc(C(=O)C[N+](=O)[O-])c1 + [H] | 411 |
| C-H | [CH2]C(=O)Nc1cccc(C(=O)C[N+](=O)[O-])c1 + [H] | 412 |
| C-C | CC(=O)Nc1c[c]ccc1 + O=[C]C[N+](=O)[O-] | 420 |
| C-N | CC([NH])=O + O=C(C[N+](=O)[O-])c1c[c]ccc1 | 465 |
| C-H | CC(=O)Nc1[c]c(C(=O)C[N+](=O)[O-])ccc1 + [H] | 466 |
| C-H | CC(=O)Nc1cc[c]c(C(=O)C[N+](=O)[O-])c1 + [H] | 472 |
| C-H | CC(=O)Nc1c[c]cc(C(=O)C[N+](=O)[O-])c1 + [H] | 474 |
| C-H | CC(=O)Nc1[c]ccc(C(=O)C[N+](=O)[O-])c1 + [H] | 474 |

**CC(=O)OCC(=O)c1cccc(Br)c1**

| bond | radicals formed | bond dissociation enthalpy (kJ/mol) |
| --- | --- | --- |
| C-O | CC([O])=O + [CH2]C(=O)c1cccc(Br)c1 | 340 |
| C-Br | CC(=O)OCC(=O)c1c[c]ccc1 + [Br] | 341 |
| C-C | [CH2]OC(C)=O + O=[C]c1cccc(Br)c1 | 343 |
| C-H | CC(=O)O[CH]C(=O)c1cccc(Br)c1 + [H] | 378 |
| C-C | [CH3] + O=[C]OCC(=O)c1cccc(Br)c1 | 403 |
| C-C | CC(=O)OC[C]=O + Brc1c[c]ccc1 | 410 |
| C-H | [CH2]C(=O)OCC(=O)c1cccc(Br)c1 + [H] | 413 |
| C-O | C[C]=O + [O]CC(=O)c1cccc(Br)c1 | 421 |
| C-H | CC(=O)OCC(=O)c1[c]ccc(Br)c1 + [H] | 470 |
| C-H | CC(=O)OCC(=O)c1[c]c(Br)ccc1 + [H] | 472 |
| C-H | CC(=O)OCC(=O)c1c[c]cc(Br)c1 + [H] | 473 |
| C-H | CC(=O)OCC(=O)c1cc[c]c(Br)c1 + [H] | 478 |